Computed enthalpies of isomers of C12H20 (isolated molecules, 298.15 K, ±0.9 kJ/mol):

isomer	enthalpy above the lowest of these (kJ/mol)
CC(C)(C)[C@@H]1C[C@H]1/C=C/C1CC1	0
CC(C)(C)[C@@H]1C[C@H]1/C=C\C1CC1	3
CC(C)(C)[C@@H]1C[C@@H]1/C=C\C1CC1	14
CC(C)(C)[C@@H]1C[C@@H]1/C=C/C1CC1	15